## Enthalpies of isomers of C14H20N2O4Si (computed, gas phase, 298.15 K, machine-learned potential, ±0.013 eV)

| isomer | enthalpy above the lowest of these (eV) |
| --- | --- |
| CC(=O)[C@H]1C[C@H]2c3oncc3C[C@H]([Si](C)(C)C[N+](=O)[O-])[C@H]21 | 0.000 |
| CC(=O)[C@H]1C[C@H]2c3oncc3C[C@@H]([Si](C)(C)C[N+](=O)[O-])[C@@H]21 | 0.286 |
| CC(=O)[C@H]1C[C@@H]2c3oncc3C[C@H]([Si](C)(C)C[N+](=O)[O-])[C@@H]12 | 0.364 |
| CC(=O)[C@H]1C[C@H]2c3oncc3C[C@H]([Si](C)(C)C[N+](=O)[O-])[C@@H]21 | 0.515 |